Torsional profiles (computed, gas phase, the rest relaxed at each angle, atoms numbered as in the SMILES, hydrogens last, ±0.004 eV)

**COC(=O)[C@@H]1CCN1**

O2-C3-C5-C6 angle (degrees): torsional energy (eV)
- -165: 0.103
- -150: 0.103
- -135: 0.089
- -120: 0.060
- -105: 0.026
- -90: 0.002
- -75: 0.000
- -60: 0.022
- -45: 0.063
- -30: 0.110
- -15: 0.143
- 0: 0.152
- 15: 0.147
- 30: 0.138
- 45: 0.123
- 60: 0.101
- 75: 0.082
- 90: 0.072
- 105: 0.072
- 120: 0.076
- 135: 0.083
- 150: 0.092
- 165: 0.098
- 180: 0.100

**CSC=C=O**

C1-S2-C3-C4 angle (degrees): torsional energy (eV)
- -165: 0.229
- -150: 0.155
- -135: 0.083
- -120: 0.028
- -105: 0.000
- -90: 0.001
- -75: 0.029
- -60: 0.076
- -45: 0.129
- -30: 0.170
- -15: 0.191
- 0: 0.196
- 15: 0.191
- 30: 0.170
- 45: 0.129
- 60: 0.076
- 75: 0.029
- 90: 0.001
- 105: 0.000
- 120: 0.028
- 135: 0.083
- 150: 0.155
- 165: 0.229
- 180: 0.273

**COC[SiH2]C**

O2-C3-Si4-C5 angle (degrees): torsional energy (eV)
- -165: 0.038
- -150: 0.064
- -135: 0.091
- -120: 0.101
- -105: 0.085
- -90: 0.051
- -75: 0.017
- -60: 0.000
- -45: 0.006
- -30: 0.033
- -15: 0.063
- 0: 0.077
- 15: 0.063
- 30: 0.033
- 45: 0.006
- 60: 0.000
- 75: 0.017
- 90: 0.051
- 105: 0.085
- 120: 0.101
- 135: 0.091
- 150: 0.064
- 165: 0.038
- 180: 0.027

**C=CC[C@@H]1CCC1=O**

C2-C3-C4-C5 angle (degrees): torsional energy (eV)
- -165: 0.066
- -150: 0.095
- -135: 0.118
- -120: 0.113
- -105: 0.081
- -90: 0.042
- -75: 0.016
- -60: 0.020
- -45: 0.058
- -30: 0.114
- -15: 0.151
- 0: 0.143
- 15: 0.096
- 30: 0.041
- 45: 0.003
- 60: 0.000
- 75: 0.036
- 90: 0.099
- 105: 0.159
- 120: 0.184
- 135: 0.165
- 150: 0.120
- 165: 0.079
- 180: 0.058